**Effects of one substituent, calculated (isolated molecules, 298.15 K, ±0.5 kcal/mol)**

Bond dissociation enthalpy

substituent: molecule | product | bond dissociation enthalpy (kcal/mol)
- methylthio: CCc1cccc(C(=O)CSC)c1 | CCc1c[c]cc(C(=O)CSC)c1 + [H] | 112.5
- methoxy: CCc1cccc(C(=O)COC)c1 | CCc1c[c]cc(C(=O)COC)c1 + [H] | 112.6
- tert-butyl: CCc1cccc(C(=O)CC(C)(C)C)c1 | CCc1c[c]cc(C(=O)CC(C)(C)C)c1 + [H] | 112.6
- methoxycarbonyl: CCc1cccc(C(=O)CC(=O)OC)c1 | CCc1c[c]cc(C(=O)CC(=O)OC)c1 + [H] | 112.6
- mercapto: CCc1cccc(C(=O)CS)c1 | CCc1c[c]cc(C(=O)CS)c1 + [H] | 112.6
- amino: CCc1cccc(C(=O)CN)c1 | CCc1c[c]cc(C(=O)CN)c1 + [H] | 112.7
- methyl: CCC(=O)c1cccc(CC)c1 | CCC(=O)c1c[c]cc(CC)c1 + [H] | 112.7
- H: CCc1cccc(C(C)=O)c1 | CCc1c[c]cc(C(C)=O)c1 + [H] | 112.7

Deprotonation enthalpy

substituent: molecule | product | deprotonation enthalpy (kcal/mol)
- cyanomethyl: CC(=O)OCCCC#N | [CH2-]C(=O)OCCCC#N | 361.6
- 4-(trifluoromethyl)phenyl: CC(=O)OCCc1ccc(C(F)(F)F)cc1 | [CH2-]C(=O)OCCc1ccc(C(F)(F)F)cc1 | 362.8
- phenoxy: CC(=O)OCCOc1ccccc1 | [CH2-]C(=O)OCCOc1ccccc1 | 363.3
- aminomethyl: CC(=O)OCCCN | [CH2-]C(=O)OCCCN | 366.1
- ethynyl: C#CCCOC(C)=O | C#CCCOC([CH2-])=O | 367.7
- silyl: CC(=O)OCC[SiH3] | [CH2-]C(=O)OCC[SiH3] | 368.8
- 4-aminophenyl: CC(=O)OCCc1ccc(N)cc1 | [CH2-]C(=O)OCCc1ccc(N)cc1 | 369.3
- dimethylamino: CC(=O)OCCN(C)C | [CH2-]C(=O)OCCN(C)C | 370.8

Proton affinity

substituent: molecule | product | proton affinity (kcal/mol)
- nitro: COC(=O)c1cccnc1[N+](=O)[O-] | COC(=O)c1ccc[nH+]c1[N+](=O)[O-] | 205.9
- fluoro: COC(=O)c1cccnc1F | COC(=O)c1ccc[nH+]c1F | 210.6
- methoxy: COC(=O)c1cccnc1OC | COC(=O)c1ccc[nH+]c1OC | 218.2
- acetoxy: COC(=O)c1cccnc1OC(C)=O | COC(=O)c1ccc[nH+]c1OC(C)=O | 221.1
- methoxycarbonyl: COC(=O)c1cccnc1C(=O)OC | COC(=O)c1ccc[nH+]c1C(=O)OC | 222.4
- cyclopropyl: COC(=O)c1cccnc1C1CC1 | COC(=O)c1ccc[nH+]c1C1CC1 | 225.7
- tert-butyl: COC(=O)c1cccnc1C(C)(C)C | COC(=O)c1ccc[nH+]c1C(C)(C)C | 228.5
- benzyl: COC(=O)c1cccnc1Cc1ccccc1 | COC(=O)c1ccc[nH+]c1Cc1ccccc1 | 230.8